Acidities of C=CC1CCCC(C(=O)O)C1, computed (gas phase, 298.15 K, ±0.5 kcal/mol)

ion formed: atom; deprotonation enthalpy (kcal/mol)
- C=CC1CCCC(C(=O)[O-])C1: O; 342.4
- C=CC1CCC[C-](C(=O)O)C1: C; 366.6